# Computed reaction enthalpies from bond strengths (isolated molecules, 298.15 K, bond dissociation enthalpies in kJ/mol, ±2 kJ/mol)

NCCC(=O)c1cccc(Cl)c1 + O (water) → Oc1cccc(Cl)c1 + NCCC=O
Broken: C-C in NCCC(=O)c1cccc(Cl)c1 411, O-H in O (water) 496
Formed: C-O in Oc1cccc(Cl)c1 466, C-H in NCCC=O 375
ΔH = 907 - 841 = 66 kJ/mol

N#CCC1C=C1CCO + CCl (chloromethane) → CC1=CC1CC#N + OCCCl
Broken: C-C in N#CCC1C=C1CCO 440, C-Cl in CCl (chloromethane) 350
Formed: C-C in CC1=CC1CC#N 432, C-Cl in OCCCl 360
ΔH = 790 - 792 = -2 kJ/mol

NC(=O)c1ccc2ccc(C=O)cc2n1 + C (methane) → Cc1ccc2ccc(C=O)cc2n1 + NC=O (formamide)
Broken: C-C in NC(=O)c1ccc2ccc(C=O)cc2n1 414, C-H in C (methane) 438
Formed: C-C in Cc1ccc2ccc(C=O)cc2n1 417, C-H in NC=O (formamide) 393
ΔH = 852 - 810 = 42 kJ/mol